**Computed interaction energies (gas phase, molecules kept rigid in the shapes that they have in contact, zero with the same shapes far apart, ±0.4 kJ/mol)**

CSC(Cl)Cl and C1CCOC1, S···C

| distance (Å) | energy (kJ/mol) |
| --- | --- |
| 3.32 | -9.6 |
| 3.52 | -23.0 |
| 3.72 | -26.0 |
| 3.92 | -24.4 |
| 4.12 | -21.2 |
| 4.42 | -16.0 |
| 4.72 | -11.7 |
| 5.22 | -6.9 |
| 5.72 | -4.1 |
| 6.72 | -1.6 |
| 7.72 | -0.8 |
| 9.72 | -0.2 |

O[C@@H](CS)CCl and Clc1ccccc1, S···Cl

| distance (Å) | energy (kJ/mol) |
| --- | --- |
| 3.62 | -14.0 |
| 3.82 | -22.8 |
| 4.02 | -24.9 |
| 4.22 | -23.6 |
| 4.42 | -21.0 |
| 4.72 | -16.5 |
| 5.02 | -12.6 |
| 5.52 | -7.8 |
| 6.02 | -4.8 |
| 7.02 | -2.0 |
| 8.02 | -0.9 |
| 10.02 | -0.2 |

O=C=CC1CC1 and CO, C···O

| distance (Å) | energy (kJ/mol) |
| --- | --- |
| 2.51 | -6.9 |
| 2.71 | -13.8 |
| 2.91 | -15.4 |
| 3.11 | -14.5 |
| 3.31 | -12.7 |
| 3.61 | -9.7 |
| 3.91 | -7.3 |
| 4.41 | -4.5 |
| 4.91 | -2.9 |
| 5.91 | -1.2 |
| 6.91 | -0.6 |
| 8.91 | -0.2 |

OC[C@@H]1C[C@@H]1S and S, O···S

| distance (Å) | energy (kJ/mol) |
| --- | --- |
| 3.07 | -7.7 |
| 3.27 | -14.9 |
| 3.47 | -16.5 |
| 3.67 | -15.6 |
| 3.87 | -13.7 |
| 4.17 | -10.6 |
| 4.47 | -8.0 |
| 4.97 | -4.9 |
| 5.47 | -3.1 |
| 6.47 | -1.4 |
| 7.47 | -0.7 |
| 9.47 | -0.2 |

C#CCCN=C and c1ccncc1, C···N

| distance (Å) | energy (kJ/mol) |
| --- | --- |
| 3.01 | -8.6 |
| 3.21 | -17.4 |
| 3.41 | -19.3 |
| 3.61 | -18.2 |
| 3.81 | -16.0 |
| 4.11 | -12.3 |
| 4.41 | -9.2 |
| 4.91 | -5.6 |
| 5.41 | -3.5 |
| 6.41 | -1.4 |
| 7.41 | -0.7 |
| 9.41 | -0.2 |

[SH-] and O=c1cccc[nH]1, S···H

| distance (Å) | energy (kJ/mol) |
| --- | --- |
| 1.83 | -79.7 |
| 2.03 | -101.0 |
| 2.23 | -106.1 |
| 2.43 | -103.0 |
| 2.63 | -96.1 |
| 2.93 | -83.4 |
| 3.23 | -71.1 |
| 3.73 | -54.0 |
| 4.23 | -41.4 |
| 5.23 | -24.9 |
| 6.23 | -15.7 |
| 8.23 | -8.7 |